## Electron affinities of radicals, computed (isolated molecules, 298.15 K, from a machine-learned potential, ±3 kJ/mol)

radical: anion | electron affinity (kJ/mol)
CC(=O)C([NH])C(=O)OCc1ccccc1: CC(=O)C([NH-])C(=O)OCc1ccccc1 | 175.8
CC(=O)[C](N)C(=O)OCc1ccccc1: CC(=O)[C-](N)C(=O)OCc1ccccc1 | 185.6
[CH2]C(=O)C(N)C(=O)OCc1ccccc1: [CH2-]C(=O)C(N)C(=O)OCc1ccccc1 | 224.9